Isomers (calculated, gas phase, 298.15 K)

C15H21NO3 (±0.3 kcal/mol):

| isomer | relative enthalpy (kcal/mol) |
| --- | --- |
| Nc1cccc(O[C@H]2CCCC[C@@]2(C=O)CCO)c1 | 0.0 |
| Nc1cccc(O[C@H]2CCCC[C@]2(C=O)CCO)c1 | 1.6 |

C7H8N2O (±0.5 kcal/mol):

| isomer | relative enthalpy (kcal/mol) |
| --- | --- |
| C=Cc1cc([C@H]2CO2)[nH]n1 | 72.6 |
| Nc1cc(N)cc(C=O)c1 | 18.2 |
| NC(=O)c1ccccc1N | 0.0 |
| O=Cc1cc(C2CC2)[nH]n1 | 56.4 |
| NC(=O)c1ccc(N)cc1 | 2.3 |
| CC#Cc1cc(CO)n[nH]1 | 71.1 |
| C=C(C)c1cc(C=O)n[nH]1 | 45.5 |
| NC(=O)c1cccc(N)c1 | 2.9 |

C12H14 (±0.2 kcal/mol):

| isomer | relative enthalpy (kcal/mol) |
| --- | --- |
| C=CC[C@@H]1C=C[C@@H](C#CC)C=C1 | 0.0 |
| C=CC[C@@H]1C=C[C@H](C#CC)C=C1 | 0.0 |

C11H13BrN2 (±0.6 kcal/mol):

| isomer | relative enthalpy (kcal/mol) |
| --- | --- |
| C=C[C@H](N/C=C\Br)c1ccc(N)cc1 | 29.7 |
| N#CCCC[C@H](Br)c1ccc(N)cc1 | 0.0 |
| CN(C)C[C@H](Br)c1ccc(C#N)cc1 | 18.3 |
| N#Cc1ccc(CC[C@H](Br)CN)cc1 | 3.9 |
| N#Cc1ccc([C@H](Br)CCCN)cc1 | 6.7 |